Relaxed molecules, computed positions (Å). Atoms in the order of the SMILES, hydrogens last

C=C(C)c1ccc(-c2ccc(C#N)cc2)[nH]1:

atom x y z
C1 -2.433 0.349 2.981
C2 -1.270 1.018 2.969
C3 -0.867 1.899 4.115
C4 -0.328 0.945 1.863
C5 0.879 1.599 1.685
C6 1.423 1.176 0.451
C7 0.539 0.273 -0.107
C8 0.595 -0.454 -1.367
C9 -0.561 -0.973 -1.963
C10 -0.495 -1.670 -3.159
C11 0.735 -1.851 -3.791
C12 0.808 -2.569 -5.029
N13 0.866 -3.149 -6.030
C14 1.897 -1.330 -3.213
C15 1.823 -0.646 -2.013
N16 -0.520 0.156 0.757
H17 -3.104 0.425 3.823
H18 -2.752 -0.286 2.165
H19 -1.633 1.898 4.886
H20 -0.716 2.926 3.779
H21 0.071 1.558 4.554
H22 1.309 2.311 2.366
H23 2.339 1.518 0.000
H24 -1.528 -0.808 -1.508
H25 -1.392 -2.063 -3.613
H26 2.849 -1.476 -3.702
H27 2.727 -0.268 -1.557
H28 -1.262 -0.511 0.661

Angles: C1–C2–C3 121°, C1–C2–C4 123°, C3–C2–C4 116°, C2–C4–C5 130°, C2–C4–N16 123°, C5–C4–N16 107°, C4–C5–C6 108°, C5–C6–C7 108°, C6–C7–C8 131°, C6–C7–N16 107°, C8–C7–N16 122°, C7–C8–C9 121°, C7–C8–C15 120°, C9–C8–C15 118°, C8–C9–C10 121°, C9–C10–C11 120°, C10–C11–C12 120°, C10–C11–C14 120°, C12–C11–C14 120°, C11–C12–N13 180°, C11–C14–C15 120°, C8–C15–C14 121°, C4–N16–C7 111°

Nc1ccc(/C=C/C=C\C=C/CO)cc1:

atom x y z
N1 -4.954 -0.234 3.569
C2 -3.685 -0.349 3.004
C3 -2.688 -1.099 3.626
C4 -1.447 -1.249 3.024
C5 -1.152 -0.666 1.788
C6 0.173 -0.854 1.209
C7 0.621 -0.380 0.030
C8 1.964 -0.629 -0.436
C9 2.515 -0.197 -1.594
C10 1.843 0.616 -2.588
C11 2.367 1.049 -3.751
C12 3.754 0.807 -4.250
O13 4.454 2.032 -4.447
C14 -2.164 0.083 1.172
C15 -3.405 0.237 1.765
H16 -4.978 -0.353 4.567
H17 -5.465 0.584 3.283
H18 -2.886 -1.568 4.581
H19 -0.684 -1.833 3.524
H20 0.861 -1.444 1.809
H21 -0.040 0.207 -0.595
H22 2.586 -1.225 0.224
H23 3.542 -0.478 -1.787
H24 0.821 0.903 -2.376
H25 1.751 1.665 -4.396
H26 3.723 0.335 -5.232
H27 4.314 0.147 -3.585
H28 4.413 2.521 -3.622
H29 -1.984 0.556 0.218
H30 -4.171 0.818 1.266

Angles: N1–C2–C3 121°, N1–C2–C15 120°, C3–C2–C15 119°, C2–C3–C4 120°, C3–C4–C5 122°, C4–C5–C6 119°, C4–C5–C14 117°, C6–C5–C14 123°, C5–C6–C7 127°, C6–C7–C8 122°, C7–C8–C9 127°, C8–C9–C10 125°, C9–C10–C11 126°, C10–C11–C12 127°, C11–C12–O13 111°, C5–C14–C15 121°, C2–C15–C14 121°

C6=C7 E: C5 and C8 on opposite sides
C8=C9 Z: C7 and C10 on the same side
C10=C11 Z: C9 and C12 on the same side

NC[C@H](O)C(=O)CCCl:

atom x y z
N1 -0.192 -1.587 -1.514
C2 -1.285 -0.681 -1.185
C3 -0.717 0.712 -0.984
O4 -0.259 1.210 -2.214
C5 0.425 0.715 0.022
O6 1.475 1.248 -0.273
C7 0.193 0.076 1.364
C8 1.323 0.372 2.325
Cl9 0.995 -0.389 3.905
H10 0.239 -1.279 -2.376
H11 -0.536 -2.523 -1.674
H12 -2.061 -0.612 -1.953
H13 -1.761 -1.017 -0.262
H14 -1.504 1.362 -0.579
H15 0.623 1.566 -2.038
H16 0.105 -1.000 1.201
H17 -0.762 0.415 1.771
H18 1.433 1.438 2.500
H19 2.265 -0.023 1.963

Angles: N1–C2–C3 109°, C2–C3–O4 109°, C2–C3–C5 112°, O4–C3–C5 109°, C3–C5–O6 119°, C3–C5–C7 118°, O6–C5–C7 122°, C5–C7–C8 112°, C7–C8–Cl9 110°

C3 [C@H]: H14, O4, C5 anticlockwise seen from C2